## Tautomers, calculated (isolated molecules, 298.15 K, ±0.5 kcal/mol)

tautomer A        tautomer B        ΔH (A to B) (kcal/mol)  ΔG (A to B) (kcal/mol)  B at equilibrium (%)
CCC(C#N)CCC(C)=O  CCC(C#N)CC=C(C)O  11.5                    12.2                    <1
CCC(C#N)CCC(C)=O  C=C(O)CCC(C#N)CC  12.9                    13.6                    <1